## Computed reaction enthalpies from bond strengths (isolated molecules, 298.15 K, bond dissociation enthalpies in kcal/mol, from a machine-learned potential, ±0.6 kcal/mol)

N#CC1CC(=O)N(c2ccccc2)C1 + ClCl (chlorine) -> Cl (hydrogen chloride) + N#CC1CC(=O)N(c2ccccc2)C1Cl: ΔH -30.2 kcal/mol
  broken: H-C in N#CC1CC(=O)N(c2ccccc2)C1 94.0, Cl-Cl in ClCl (chlorine) 57.8
  formed: H-Cl in Cl (hydrogen chloride) 103.0, C-Cl in N#CC1CC(=O)N(c2ccccc2)C1Cl 79.0